**Calculated proton affinities (isolated molecules, 298.15 K, ±3 kJ/mol)**

C#Cc1c(Br)cc(C(F)(F)F)c(C(F)F)c1N(C)C

ion formed	atom	proton affinity (kJ/mol)
C#Cc1c(Br)cc(C(F)(F)F)c(C(F)F)c1[NH+](C)C	N	936.3

C#Cc1c(C(=O)Cc2ccccc2F)cnc(CO)c1OC

ion formed	atom	proton affinity (kJ/mol)
C#Cc1c(C(=O)Cc2ccccc2F)c[nH+]c(CO)c1OC	N	960.2
C#Cc1c(C(=[OH+])Cc2ccccc2F)cnc(CO)c1OC	O	875.3
C#Cc1c(C(=O)Cc2ccccc2F)cnc(CO)c1[OH+]C	O	841.6

C#Cc1c(C(=O)Nc2ccc3nc[nH]c3c2)ccn1C(F)(F)F

ion formed	atom	proton affinity (kJ/mol)
C#Cc1c(C(=O)Nc2ccc3[nH+]c[nH]c3c2)ccn1C(F)(F)F	N	969.3
C#Cc1c(C(=[OH+])Nc2ccc3nc[nH]c3c2)ccn1C(F)(F)F	O	924.8

C#Cc1c(C(=O)OC(=O)OC)ccc(NC(=O)O)c1C

ion formed	atom	proton affinity (kJ/mol)
C#Cc1c(C(=[OH+])OC(=O)OC)ccc(NC(=O)O)c1C	O	897.8
C#Cc1c(C(=O)OC(=[OH+])OC)ccc(NC(=O)O)c1C	O	886.3
C#Cc1c(C(=O)OC(=O)OC)ccc(NC(O)=[OH+])c1C	O	837.4